Calculated conformers (gas phase, atoms numbered as in the SMILES, hydrogens last, ±0.1 kcal/mol)

**O=C[C@H]1C(=O)N[C@@H]1c1ccc(C(F)(F)F)cc1**

| conformer | shape | ΔE (kcal/mol) |
| --- | --- | --- |
| 1 | O1-C2-C3-C4 -106°; N6-C7-C8-C9 -23°; C10-C11-C12-F13 92° | 0.00 |
| 2 | O1-C2-C3-C4 -103°; N6-C7-C8-C9 -24°; C10-C11-C12-F13 -81° | 0.02 |

**NCc1cccc(C(F)(F)S(N)(=O)=O)c1N**

| conformer | shape | ΔE (kcal/mol) |
| --- | --- | --- |
| 1 | H17-N1-C2-C3 61°; N1-C2-C3-C4 -120°; C6-C7-C8-F9 -142°; C7-C8-S11-N12 -176°; C8-S11-N12-H24 -113°; hydrogen bond N16-H···O13 2.29 Å; hydrogen bond N16-H···N1 2.09 Å | 0.00 |
| 2 | H17-N1-C2-C3 -180°; N1-C2-C3-C4 -123°; C6-C7-C8-F9 138°; C7-C8-S11-N12 174°; C8-S11-N12-H24 67°; hydrogen bond N16-H···N1 2.10 Å | 0.19 |
| 3 | H17-N1-C2-C3 -179°; N1-C2-C3-C4 -121°; C6-C7-C8-F9 -20°; C7-C8-S11-N12 -57°; C8-S11-N12-H24 62°; hydrogen bond N16-H···N1 2.08 Å | 0.20 |
| 4 | H17-N1-C2-C3 63°; N1-C2-C3-C4 -121°; C6-C7-C8-F9 -142°; C7-C8-S11-N12 -58°; C8-S11-N12-H24 -120°; hydrogen bond N16-H···N1 2.09 Å | 0.73 |
| 5 | H17-N1-C2-C3 179°; N1-C2-C3-C4 120°; C6-C7-C8-F9 33°; C7-C8-S11-N12 -59°; C8-S11-N12-H24 -123°; hydrogen bond N16-H···N1 2.10 Å | 1.87 |